Distorted molecules, calculated positions (Å) and forces (kcal/mol/Å, ±0.2). Atoms in the order of the SMILES, hydrogens last

**C[S@@](=O)/C=C/c1cccc(B(O)O)c1**

Energy above the relaxed shape: 94.8 kcal/mol

atom	x (Å)	y (Å)	z (Å)	Fx (kcal/mol/Å)	Fy (kcal/mol/Å)	Fz (kcal/mol/Å)
C1	-0.969	4.303	-1.397	-14.3	123.5	-56.3
S2	-0.328	3.154	-2.386	10.7	4.1	-170.8
O3	0.837	3.746	-3.203	-36.9	-14.1	38.8
C4	0.221	2.180	-1.255	122.5	-117.2	156.0
C5	-0.070	0.831	-1.019	-102.6	54.8	-90.4
C6	0.233	-0.122	0.050	28.3	31.6	-71.3
C7	1.385	0.189	0.738	-29.5	-85.8	75.1
C8	1.664	-0.875	1.732	96.0	129.6	-2.6
C9	1.023	-2.036	1.819	-48.8	26.7	-63.8
C10	-0.042	-2.323	0.926	-17.6	-17.2	11.4
B11	-0.887	-3.657	1.006	18.3	154.9	-97.4
O12	-1.768	-3.796	0.043	-48.5	13.0	-41.5
O13	-0.562	-4.627	1.667	77.7	-161.7	160.7
C14	-0.394	-1.392	-0.026	24.4	40.2	38.5
H15	-1.270	5.201	-2.078	-1.3	-40.1	17.3
H16	-1.768	3.995	-0.865	-57.5	-25.7	40.3
H17	-0.259	4.811	-0.861	47.2	16.0	46.7
H18	1.157	2.563	-0.582	-51.9	-6.7	-36.0
H19	-0.995	0.559	-1.842	57.3	2.3	54.4
H20	1.872	1.143	0.714	5.6	0.5	-0.3
H21	2.576	-0.579	2.420	-43.6	-26.6	-28.1
H22	1.465	-2.664	2.458	18.7	-65.3	57.4
H23	-2.162	-4.653	0.031	-9.9	-17.0	-1.7
H24	0.142	-4.522	2.362	-29.4	-3.7	-30.3
H25	-1.163	-1.442	-0.754	-14.8	-16.1	-6.1

**C#CC/C=C/C=C\C=C\Cl**

Energy above the relaxed shape: 7.0 kcal/mol

atom	x (Å)	y (Å)	z (Å)	Fx (kcal/mol/Å)	Fy (kcal/mol/Å)	Fz (kcal/mol/Å)
C1	-2.872	-1.863	0.669	-5.1	-53.5	66.1
C2	-2.811	-1.054	-0.178	5.5	50.6	-60.6
C3	-2.713	-0.104	-1.276	0.7	29.3	-1.0
C4	-1.349	0.601	-1.393	-21.5	-39.5	33.4
C5	-0.318	0.334	-0.561	-6.3	40.4	-55.3
C6	0.930	1.011	-0.782	43.3	18.8	19.1
C7	2.054	0.883	0.006	-34.3	-14.3	0.6
C8	2.125	-0.012	1.161	38.6	-2.4	3.3
C9	3.282	-0.160	1.868	-30.8	18.7	-31.2
Cl10	3.450	-1.190	3.181	0.7	-17.0	19.6
H11	-2.948	-2.521	1.505	0.6	0.9	-5.5
H12	-3.503	0.684	-1.149	13.4	-15.0	-3.0
H13	-2.934	-0.604	-2.223	-0.3	-0.1	1.2
H14	-1.284	1.301	-2.183	6.5	14.2	-15.4
H15	-0.420	-0.336	0.220	-5.4	-28.6	29.8
H16	1.004	1.779	-1.567	-6.6	-13.9	4.9
H17	2.930	1.471	-0.210	2.8	2.2	-1.8
H18	1.323	-0.674	1.437	-9.5	2.6	-1.3
H19	4.167	0.393	1.640	7.7	6.6	-2.9

**N#CC[C@@H]1C(=O)N[C@H]1C(N)=O**

Energy above the relaxed shape: 30.0 kcal/mol

atom	x (Å)	y (Å)	z (Å)	Fx (kcal/mol/Å)	Fy (kcal/mol/Å)	Fz (kcal/mol/Å)
N1	2.332	1.379	-1.506	-0.1	-0.4	0.7
C2	2.208	0.642	-0.623	0.6	0.8	-1.0
C3	1.881	-0.277	0.467	-0.2	-0.6	0.8
C4	0.406	-0.114	0.800	-0.8	-0.7	-0.5
C5	-0.271	-1.232	1.616	-0.7	-0.9	-0.8
O6	-0.125	-1.680	2.719	0.3	0.0	1.0
N7	-1.116	-1.525	0.578	2.4	-2.6	1.9
C8	-0.610	-0.493	-0.313	-4.5	-18.3	13.4
C9	-1.616	0.582	-0.679	8.3	-93.5	55.4
N10	-0.989	1.424	-1.393	-178.1	182.1	-65.7
O11	-2.772	0.526	-0.309	-3.5	14.9	-7.9
H12	2.503	-0.064	1.334	0.0	0.1	-0.2
H13	2.094	-1.297	0.143	0.0	0.2	0.0
H14	0.206	0.868	1.227	0.1	0.2	0.1
H15	-2.021	-1.965	0.582	0.4	0.0	0.2
H16	-0.142	-0.888	-1.217	-0.3	-0.5	0.2
H17	-1.714	2.337	-1.693	63.4	-78.8	24.1
H18	-0.135	1.625	-1.684	112.8	-1.8	-21.8

**FC(F)(F)O[C@@H]1CCC=C1c1ccco1**

Energy above the relaxed shape: 120.0 kcal/mol

atom	x (Å)	y (Å)	z (Å)	Fx (kcal/mol/Å)	Fy (kcal/mol/Å)	Fz (kcal/mol/Å)
F1	-1.877	-3.129	-0.867	2.1	-89.5	-25.9
C2	-2.022	-1.826	-0.855	219.9	-93.3	-251.0
F3	-2.566	-1.484	-2.067	-20.1	12.4	-1.0
F4	-2.768	-1.664	-0.012	-198.1	117.8	245.2
O5	-0.717	-1.473	-0.913	-6.1	99.5	48.4
C6	-0.557	0.231	-0.888	21.5	-103.0	-71.6
C7	-0.160	0.382	-2.460	32.7	207.1	160.9
C8	1.374	0.489	-2.346	15.9	65.7	-29.1
C9	1.696	0.669	-0.893	94.1	15.6	-24.9
C10	0.730	0.432	-0.111	-162.2	-9.4	75.7
C11	0.558	0.438	1.359	-81.6	-22.0	1.1
C12	-0.551	0.058	2.248	137.6	56.8	-34.4
C13	0.033	0.320	3.529	-99.3	-53.9	34.2
C14	1.297	0.579	3.475	57.3	57.2	-91.1
O15	1.561	0.860	2.048	51.6	-16.5	64.5
H16	-1.563	0.560	-0.641	9.6	7.8	11.8
H17	-0.651	1.588	-2.595	34.4	-78.2	-7.5
H18	-0.626	-0.244	-3.017	-61.0	-93.0	-84.4
H19	1.758	1.499	-2.836	-14.3	-54.5	7.2
H20	1.858	-0.379	-2.770	9.0	-0.6	-4.3
H21	2.621	0.991	-0.364	-3.3	-10.5	-30.6
H22	-1.475	-0.273	2.009	-59.2	-21.9	-14.8
H23	-0.514	0.124	4.450	5.4	3.2	-4.3
H24	2.079	1.001	4.025	14.2	2.9	25.9

**CC#C[C@H]1C=C[C@H]([S@@](C)=O)C=C1**

Energy above the relaxed shape: 12.5 kcal/mol

atom	x (Å)	y (Å)	z (Å)	Fx (kcal/mol/Å)	Fy (kcal/mol/Å)	Fz (kcal/mol/Å)
C1	1.512	1.742	-4.257	-207.6	-36.2	36.7
C2	1.205	1.160	-2.897	21.7	12.0	-23.9
C3	1.050	0.702	-1.792	-0.7	-0.3	0.5
C4	0.834	0.152	-0.446	-1.1	-0.2	-0.5
C5	0.031	1.106	0.398	-0.9	0.4	0.7
C6	-1.070	0.758	1.063	0.5	0.2	-0.4
C7	-1.616	-0.627	1.053	-0.4	0.3	0.1
S8	-1.672	-1.320	2.769	-0.5	-0.1	0.2
C9	0.077	-1.196	3.145	0.5	0.2	-0.2
O10	-2.361	-0.305	3.603	0.2	-0.2	-0.2
C11	-0.893	-1.560	0.145	0.1	-0.3	-0.2
C12	0.205	-1.214	-0.526	-0.1	-0.2	0.3
H13	0.850	2.660	-4.331	27.5	-17.2	-1.2
H14	2.440	1.904	-4.436	136.7	23.6	-25.1
H15	1.011	1.033	-4.991	24.1	18.1	13.3
H16	1.823	0.041	0.016	-0.1	0.2	-0.6
H17	0.385	2.129	0.433	0.0	-0.4	0.0
H18	-1.604	1.484	1.662	0.1	0.0	0.0
H19	-2.685	-0.612	0.820	0.3	0.0	0.2
H20	0.190	-1.553	4.165	0.0	-0.1	0.2
H21	0.384	-0.155	3.070	-0.1	-0.1	0.0
H22	0.640	-1.825	2.459	-0.2	0.1	0.1
H23	-1.297	-2.560	0.035	0.0	0.2	0.0
H24	0.686	-1.926	-1.183	0.0	0.0	-0.1

**CC(C)C[C@@H](CC=O)c1ccc(N)cc1**

Energy above the relaxed shape: 8.3 kcal/mol

atom	x (Å)	y (Å)	z (Å)	Fx (kcal/mol/Å)	Fy (kcal/mol/Å)	Fz (kcal/mol/Å)
C1	-3.405	-0.319	0.534	0.2	0.3	0.3
C2	-2.085	-0.027	-0.169	1.2	-3.3	-0.4
C3	-2.339	0.577	-1.545	-0.2	0.8	0.1
C4	-1.229	0.888	0.703	66.5	-117.6	-16.3
C5	0.171	1.183	0.154	1.3	-2.2	0.2
C6	0.906	2.160	1.071	-0.3	-0.2	-0.7
C7	0.392	3.572	1.022	0.6	0.4	0.8
O8	-0.436	3.980	0.243	-0.6	-0.6	-0.1
C9	0.981	-0.075	-0.048	0.6	0.3	-0.9
C10	1.490	-0.408	-1.301	-0.6	0.3	0.6
C11	2.236	-1.563	-1.502	0.6	-0.6	-0.4
C12	2.497	-2.427	-0.440	0.0	-0.2	0.4
N13	3.298	-3.561	-0.618	-0.1	0.4	0.6
C14	1.997	-2.102	0.822	0.3	-0.1	-0.1
C15	1.252	-0.947	1.008	-0.3	0.3	0.7
H16	-4.023	-0.998	-0.053	-0.1	0.0	-0.1
H17	-3.241	-0.771	1.513	0.0	0.1	-0.3
H18	-3.970	0.604	0.681	-0.2	0.0	0.1
H19	-1.549	-0.972	-0.301	-0.3	-0.2	-0.3
H20	-2.797	1.565	-1.450	0.1	-0.1	-0.2
H21	-1.421	0.688	-2.120	0.1	0.0	0.1
H22	-3.016	-0.053	-2.123	-0.2	-0.2	0.0
H23	-1.126	0.434	1.695	1.1	-2.0	-0.3
H24	-1.694	1.721	0.825	-69.5	124.9	17.5
H25	0.065	1.674	-0.814	-0.1	0.2	-0.1
H26	1.969	2.214	0.810	0.1	0.1	0.0
H27	0.881	1.827	2.113	0.0	-0.1	0.5
H28	0.850	4.262	1.755	-0.2	-0.2	-0.4
H29	1.296	0.247	-2.141	0.0	0.1	-0.2
H30	2.623	-1.794	-2.487	-0.2	0.1	0.2
H31	3.116	-4.297	0.044	0.1	0.1	-0.3
H32	3.299	-3.916	-1.559	0.0	-0.3	-0.5
H33	2.199	-2.756	1.661	-0.1	0.0	-0.2
H34	0.875	-0.726	2.000	0.1	-0.2	-0.4

**OC/N=C/C=C/Cl**

Energy above the relaxed shape: 30.6 kcal/mol

atom	x (Å)	y (Å)	z (Å)	Fx (kcal/mol/Å)	Fy (kcal/mol/Å)	Fz (kcal/mol/Å)
O1	-2.951	-0.499	0.420	-26.7	4.1	23.3
C2	-1.980	-0.581	-0.522	16.5	142.8	-44.0
N3	-0.834	0.366	-0.110	-108.2	20.3	-15.3
C4	0.338	-0.012	-0.106	-20.8	-141.1	-17.2
C5	1.352	0.748	0.368	173.7	-33.4	-7.2
C6	2.687	0.159	0.310	-85.1	68.4	18.7
Cl7	4.081	1.080	0.752	-8.2	-8.5	-3.2
H8	-3.187	0.434	0.600	10.9	-19.6	-9.1
H9	-1.624	-1.514	-0.642	21.4	-79.3	-3.6
H10	-2.326	-0.137	-1.572	14.7	-23.6	44.9
H11	0.496	-1.164	-0.311	10.1	44.0	1.8
H12	1.180	1.762	0.533	0.5	33.4	13.6
H13	2.858	-0.865	0.056	1.1	-7.5	-2.7

**COc1ccc(CC=[N+]=[N-])cc1**

Energy above the relaxed shape: 13.1 kcal/mol

atom	x (Å)	y (Å)	z (Å)	Fx (kcal/mol/Å)	Fy (kcal/mol/Å)	Fz (kcal/mol/Å)
C1	-3.370	-1.481	-1.123	-0.6	0.1	-0.1
O2	-2.962	-0.536	-0.154	0.5	0.0	-0.2
C3	-1.654	-0.166	-0.173	-0.3	0.8	1.2
C4	-1.275	0.765	0.801	-0.2	-0.5	-0.7
C5	0.033	1.204	0.864	0.3	0.3	0.2
C6	0.998	0.739	-0.038	-0.6	-0.8	1.2
C7	2.425	1.206	0.060	2.9	1.9	-0.5
C8	3.128	0.689	1.291	71.6	37.3	38.8
N9	2.775	-0.449	1.802	5.8	8.3	-1.3
N10	2.417	-1.437	2.244	-1.1	-3.5	1.8
C11	0.607	-0.188	-0.992	0.9	0.4	0.0
C12	-0.710	-0.645	-1.072	-0.3	-0.2	-0.2
H13	-3.219	-1.100	-2.134	0.0	0.1	0.0
H14	-4.429	-1.646	-0.954	0.2	0.0	0.0
H15	-2.832	-2.423	-1.007	0.2	-0.2	0.1
H16	-2.023	1.124	1.492	0.1	0.0	-0.1
H17	0.319	1.918	1.626	0.0	-0.1	-0.1
H18	2.455	2.295	0.105	0.0	0.4	-0.1
H19	2.960	0.914	-0.848	0.1	0.1	0.5
H20	4.167	1.242	1.822	-79.3	-44.0	-40.2
H21	1.337	-0.567	-1.695	0.0	-0.1	0.0
H22	-0.974	-1.366	-1.829	-0.1	-0.2	-0.2